**Calculated effects of one substituent (gas phase, 298.15 K, from a machine-learned potential, ±2 kJ/mol)**

Bond dissociation enthalpy:

substituent: molecule; product; bond dissociation enthalpy (kJ/mol)
methylsulfonyl: CC(C)COC(=O)c1cccc(S(C)(=O)=O)c1; CC(C)C[O] + CS(=O)(=O)c1cccc([C]=O)c1; 425.3
ethyl: CCc1cccc(C(=O)OCC(C)C)c1; CCc1cccc([C]=O)c1 + CC(C)C[O]; 419.5
cyano: CC(C)COC(=O)c1cccc(C#N)c1; CC(C)C[O] + N#Cc1cccc([C]=O)c1; 425.4
bromo: CC(C)COC(=O)c1cccc(Br)c1; CC(C)C[O] + O=[C]c1cccc(Br)c1; 422.2
H: CC(C)COC(=O)c1ccccc1; CC(C)C[O] + O=[C]c1ccccc1; 419.8

Hydrolysis of the C(=O)-O bond with O:

substituent: molecule; product; reaction enthalpy (kJ/mol)
bromo: O=C(OCO)C(O)Br; O=C(O)C(O)Br + OCO; 15.8
trifluoromethyl: O=C(OCO)C(O)C(F)(F)F; O=C(O)C(O)C(F)(F)F + OCO; 15.3
amino: NC(O)C(=O)OCO; NC(O)C(=O)O + OCO; 9.0
ethyl: CCC(O)C(=O)OCO; CCC(O)C(=O)O + OCO; 15.3
benzyl: O=C(OCO)C(O)Cc1ccccc1; O=C(O)C(O)Cc1ccccc1 + OCO; 17.8

Proton affinity:

substituent: molecule; product; proton affinity (kJ/mol)
benzyl: O=C1CC(Br)CN1Cc1ccccc1; [OH+]=C1CC(Br)CN1Cc1ccccc1; 908.1
amino: NN1CC(Br)CC1=O; NN1CC(Br)CC1=[OH+]; 892.4
methylthio: CSN1CC(Br)CC1=O; CSN1CC(Br)CC1=[OH+]; 877.6
H: O=C1CC(Br)CN1; [OH+]=C1CC(Br)CN1; 872.5
chloro: O=C1CC(Br)CN1Cl; [OH+]=C1CC(Br)CN1Cl; 854.1